Conformers, calculated (isolated molecules, atoms numbered as in the SMILES, hydrogens last, ±0.4 kJ/mol)

CC[P@](c1cnoc1)[C@H](CC(=O)c1nncnc1O)C(=O)OC

conformer: shape | energy above the lowest (kJ/mol)
1: C1-C2-P3-C4 -71°; C2-P3-C4-C5 -30°; C2-P3-C9-C10 -170°; P3-C9-C10-C11 46°; C9-C10-C11-O12 -119°; hydrogen bond O19-H···O12 1.73 Å | 0.0
2: C1-C2-P3-C4 -71°; C2-P3-C4-C5 -24°; C2-P3-C9-C10 -159°; P3-C9-C10-C11 69°; C9-C10-C11-O12 28°; hydrogen bond O19-H···O12 1.73 Å | 1.7
3: C1-C2-P3-C4 -74°; C2-P3-C4-C5 166°; C2-P3-C9-C10 -170°; P3-C9-C10-C11 45°; C9-C10-C11-O12 -119°; hydrogen bond O19-H···O12 1.74 Å | 3.2
4: C1-C2-P3-C4 -72°; C2-P3-C4-C5 -36°; C2-P3-C9-C10 170°; P3-C9-C10-C11 46°; C9-C10-C11-O12 -116°; hydrogen bond O19-H···O12 1.74 Å | 9.0
5: C1-C2-P3-C4 -66°; C2-P3-C4-C5 93°; C2-P3-C9-C10 -71°; P3-C9-C10-C11 -178°; C9-C10-C11-O12 2°; hydrogen bond O19-H···O12 1.75 Å | 9.8

CC[P@](c1nc(C(F)F)c(C=O)s1)[C@@H](F)CCO

1: C1-C2-P3-C4 -80°; C2-P3-C4-N5 173°; N5-C6-C7-F8 118°; C6-C10-C11-O12 -178°; C2-P3-C14-F15 50° | 0.0
2: C1-C2-P3-C4 175°; C2-P3-C4-N5 178°; N5-C6-C7-F8 119°; C6-C10-C11-O12 -179°; C2-P3-C14-F15 47° | 2.1
3: C1-C2-P3-C4 172°; C2-P3-C4-N5 -14°; N5-C6-C7-F8 123°; C6-C10-C11-O12 -179°; C2-P3-C14-F15 45° | 4.0
4: C1-C2-P3-C4 -77°; C2-P3-C4-N5 -12°; N5-C6-C7-F8 117°; C6-C10-C11-O12 -180°; C2-P3-C14-F15 48° | 4.9
5: C1-C2-P3-C4 -77°; C2-P3-C4-N5 -10°; N5-C6-C7-F8 -124°; C6-C10-C11-O12 -179°; C2-P3-C14-F15 51° | 5.2